Tautomers (calculated, isolated molecules, 298.15 K, ±0.3 to 0.7 kcal/mol):

tautomer A: tautomer B | ΔH (A to B) (kcal/mol) | ΔG (A to B) (kcal/mol)
O=C1CCC(OC(F)(F)F)N1: OC1=CCC(OC(F)(F)F)N1 | 26.9 | 26.7
O=C1CCC(OC(F)(F)F)N1: OC1=NC(OC(F)(F)F)CC1 | 12.5 | 12.6
O=C1CCC([N+](=O)[O-])N1: [O-][NH+](O)c1ccc(O)[nH]1 | 43.3 | 42.5
O=C1CCC([N+](=O)[O-])N1: O=C1CC=C([NH+]([O-])O)N1 | 36.7 | 36.2
O=C1CCC([N+](=O)[O-])N1: O=C1CCC([NH+]([O-])O)=N1 | 36.5 | 35.6
O=C1CCC([N+](=O)[O-])N1: O=[N+]([O-])C1CC=C(O)N1 | 24.2 | 24.3
O=C1CCC([SiH3])N1: OC1=CCC([SiH3])N1 | 26.3 | 26.3
O=C1CCC([SiH3])N1: OC1=NC([SiH3])CC1 | 10.3 | 10.5
O=C1CCC(c2ccc(Cl)cc2)N1: OC1=NC(c2ccc(Cl)cc2)CC1 | 11.4 | 11.5
O=C1CCC(c2ccc(Cl)cc2)N1: OC1=CCC(c2ccc(Cl)cc2)N1 | 26.4 | 26.4
O=C1CCC(c2ccc(F)cc2)N1: OC1=NC(c2ccc(F)cc2)CC1 | 11.6 | 11.7
O=C1CCC(c2ccc(F)cc2)N1: OC1=CCC(c2ccc(F)cc2)N1 | 26.5 | 26.5
O=C1CCC(c2ccc([N+](=O)[O-])cc2)N1: O=[N+]([O-])c1ccc(C2CC=C(O)N2)cc1 | 25.8 | 25.8
O=C1CCC(c2ccc([N+](=O)[O-])cc2)N1: O=[N+]([O-])c1ccc(C2CCC(O)=N2)cc1 | 10.6 | 10.7
O=C1CCC(c2ccccc2)N1: OC1=NC(c2ccccc2)CC1 | 11.9 | 12.0
O=C1CCC(c2ccccc2)N1: OC1=CCC(c2ccccc2)N1 | 26.8 | 26.8
O=C1CCC(c2ccncc2)N1: OC1=NC(c2ccncc2)CC1 | 11.0 | 11.1
O=C1CCC(c2ccncc2)N1: OC1=CCC(c2ccncc2)N1 | 26.2 | 26.1
O=C1CCCN1: OC1=NCCC1 | 11.4 | 11.4
O=C1CCCN1: OC1=CCCN1 | 26.8 | 26.8
C#CC1CCN(Br)C(=O)C1: C#CC1C=C(O)N(Br)CC1 | 20.3 | 20.3
C#CC1CCN(C#C)C(=O)C1: C#CC1C=C(O)N(C#C)CC1 | 19.5 | 19.2
C#CC1CCN(C#N)C(=O)C1: C#CC1C=C(O)N(C#N)CC1 | 19.1 | 18.7